## Proton affinities, computed (isolated molecules, 298.15 K, ±2 kJ/mol)

### C=CCC(=O)NCC(C)C

ion formed	atom	proton affinity (kJ/mol)
C=CCC(=[OH+])NCC(C)C	O	919

### C=CCC(=O)NCC(F)(F)F

ion formed	atom	proton affinity (kJ/mol)
C=CCC(=[OH+])NCC(F)(F)F	O	870

### C=CCC(=O)NCCC

ion formed	atom	proton affinity (kJ/mol)
C=CCC(=[OH+])NCCC	O	914

### C=CCC(=O)NCCN

ion formed	atom	proton affinity (kJ/mol)
C=CCC(=O)NCC[NH3+]	N	978
C=CCC(=[OH+])NCCN	O	937

### C=CCC(=O)NCCc1ccccc1

ion formed	atom	proton affinity (kJ/mol)
C=CCC(=[OH+])NCCc1ccccc1	O	924

### C=CCC(=O)NCN

ion formed	atom	proton affinity (kJ/mol)
C=CCC(=O)NC[NH3+]	N	928
C=CCC(=[OH+])NCN	O	918

### C=CCC(=O)NCN(C)C

ion formed	atom	proton affinity (kJ/mol)
C=CCC(=O)NC[NH+](C)C	N	980

### C=CCC(=O)NCOC

ion formed	atom	proton affinity (kJ/mol)
C=CCC(=[OH+])NCOC	O	895

### C=CCC(=O)NCOC(C)=O

ion formed	atom	proton affinity (kJ/mol)
C=CCC(=[OH+])NCOC(C)=O	O	903

### C=CCC(=O)NCOc1ccccc1

ion formed	atom	proton affinity (kJ/mol)
C=CCC(=[OH+])NCOc1ccccc1	O	889

### C=CCC(=O)NCP(C)C

ion formed	atom	proton affinity (kJ/mol)
C=CCC(=O)NC[PH+](C)C	P	958
C=CCC(=[OH+])NCP(C)C	O	914

### C=CCC(=O)NCS(C)(=O)=O

ion formed	atom	proton affinity (kJ/mol)
C=CCC(=[OH+])NCS(C)(=O)=O	O	888